# Conformers (calculated, isolated molecules, atoms numbered as in the SMILES, hydrogens last, from a machine-learned potential, ±0.4 kJ/mol)

## O=C(N[SiH3])NC(F)F

conformer  shape                                                 energy above the lowest (kJ/mol)
1          O1-C2-N3-Si4 0°; O1-C2-N5-C6 6°; C2-N5-C6-F7 -134°    0.00
2          O1-C2-N3-Si4 -1°; O1-C2-N5-C6 160°; C2-N5-C6-F7 64°   4.31
3          O1-C2-N3-Si4 162°; O1-C2-N5-C6 8°; C2-N5-C6-F7 -145°  8.05
4          O1-C2-N3-Si4 0°; O1-C2-N5-C6 -156°; C2-N5-C6-F7 163°  8.57

## O=C(N[SiH3])NC1CC1

conformer  shape                                                  energy above the lowest (kJ/mol)
1          O1-C2-N3-Si4 0°; O1-C2-N5-C6 164°; C2-N5-C6-C7 80°     0.00
2          O1-C2-N3-Si4 0°; O1-C2-N5-C6 10°; C2-N5-C6-C7 -150°    7.10
3          O1-C2-N3-Si4 -158°; O1-C2-N5-C6 -7°; C2-N5-C6-C7 153°  13.87
4          O1-C2-N3-Si4 -162°; O1-C2-N5-C6 1°; C2-N5-C6-C7 -72°   18.24
5          O1-C2-N3-Si4 156°; O1-C2-N5-C6 4°; C2-N5-C6-C7 -37°    26.14

## O=C(Nc1ccc(C(F)(F)F)cc1)NC1CCC1

conformer  shape                                                                                         energy above the lowest (kJ/mol)
1          O1-C2-N3-C4 2°; C2-N3-C4-C5 -175°; C6-C7-C8-F9 37°; O1-C2-N14-C15 -10°; C2-N14-C15-C16 172°   0.00
2          O1-C2-N3-C4 0°; C2-N3-C4-C5 179°; C6-C7-C8-F9 89°; O1-C2-N14-C15 -174°; C2-N14-C15-C16 70°    2.64
3          O1-C2-N3-C4 1°; C2-N3-C4-C5 -2°; C6-C7-C8-F9 67°; O1-C2-N14-C15 169°; C2-N14-C15-C16 -69°     2.79
4          O1-C2-N3-C4 2°; C2-N3-C4-C5 168°; C6-C7-C8-F9 -33°; O1-C2-N14-C15 7°; C2-N14-C15-C16 175°     2.91
5          O1-C2-N3-C4 179°; C2-N3-C4-C5 140°; C6-C7-C8-F9 -25°; O1-C2-N14-C15 9°; C2-N14-C15-C16 -171°  3.30

## O=C(Nc1ccc(Cl)cc1)NC1CC1

conformer  shape                                                                        energy above the lowest (kJ/mol)
1          O1-C2-N3-C4 0°; C2-N3-C4-C5 -180°; O1-C2-N11-C12 163°; C2-N11-C12-C13 83°    0.00
2          O1-C2-N3-C4 0°; C2-N3-C4-C5 16°; O1-C2-N11-C12 -7°; C2-N11-C12-C13 83°       8.70
3          O1-C2-N3-C4 -177°; C2-N3-C4-C5 -50°; O1-C2-N11-C12 8°; C2-N11-C12-C13 -153°  11.03

## O=C(Nc1ccc(Cl)cc1)Nc1ccc(Cl)cc1

conformer  shape                                                                        energy above the lowest (kJ/mol)
1          O1-C2-N3-C4 0°; C2-N3-C4-C5 -14°; O1-C2-N11-C12 -177°; C2-N11-C12-C13 126°   0.00
2          O1-C2-N3-C4 0°; C2-N3-C4-C5 0°; O1-C2-N11-C12 0°; C2-N11-C12-C13 -179°       1.22
3          O1-C2-N3-C4 152°; C2-N3-C4-C5 -25°; O1-C2-N11-C12 150°; C2-N11-C12-C13 -24°  10.16

## O=C(Nc1ccccc1)NC1CC1

conformer  shape                                                                       energy above the lowest (kJ/mol)
1          O1-C2-N3-C4 -2°; C2-N3-C4-C5 2°; O1-C2-N10-C11 -161°; C2-N10-C11-C12 -84°   0.00
2          O1-C2-N3-C4 -1°; C2-N3-C4-C5 17°; O1-C2-N10-C11 -8°; C2-N10-C11-C12 153°    8.48
3          O1-C2-N3-C4 175°; C2-N3-C4-C5 52°; O1-C2-N10-C11 -9°; C2-N10-C11-C12 153°   8.82
4          O1-C2-N3-C4 -167°; C2-N3-C4-C5 114°; O1-C2-N10-C11 -6°; C2-N10-C11-C12 79°  11.28